Calculated electron affinities of radicals (gas phase, 298.15 K, ±2 kJ/mol)

{"radical": "[NH]CC=Cc1cccc(C(=O)O)c1", "anion": "[NH-]CC=Cc1cccc(C(=O)O)c1", "electron_affinity_kj_per_mol": 127.4}
{"radical": "NCC=Cc1cccc(C([O])=O)c1", "anion": "NCC=Cc1cccc(C(=O)[O-])c1", "electron_affinity_kj_per_mol": 354.9}
{"radical": "[NH]CC=Cc1cccc(C(F)(F)F)c1", "anion": "[NH-]CC=Cc1cccc(C(F)(F)F)c1", "electron_affinity_kj_per_mol": 135.0}
{"radical": "[NH]CC=Cc1cccc(Cc2ccccc2)c1", "anion": "[NH-]CC=Cc1cccc(Cc2ccccc2)c1", "electron_affinity_kj_per_mol": 116.1}